Vibrations of CC(=O)N[C@H]1CCCC[C@@H]2CC[C@@H]21, C11H19NO (computed, isolated molecules, harmonic):

Harmonic vibrations (cm^-1): 42, 51, 61, 79, 93, 159, 209, 234, 278, 305, 310, 347, 379, 392, 421, 472, 510, 534, 633, 662, 686, 760, 790, 842, 855, 880, 895, 953, 962, 965, 984, 995, 1008, 1030, 1051, 1059, 1078, 1093, 1109, 1128, 1167, 1181, 1214, 1216, 1234, 1252, 1265, 1268, 1272, 1283, 1294, 1311, 1326, 1351, 1366, 1391, 1399, 1400, 1403, 1406, 1418, 1480, 1483, 1483, 1490, 1493, 1494, 1501, 1504, 1542, 1737, 3011, 3013, 3013, 3015, 3024, 3046, 3052, 3056, 3058, 3062, 3064, 3066, 3074, 3090, 3109, 3126, 3142, 3146, 3650
Zero-point energy: 181.2 kcal/mol
Entropy at 298.15 K (vibrations below 60 cm^-1 counted as 60): 479.2 J/(mol K)
Rotational constants (GHz): 1.239, 0.546, 0.418